Bond dissociation enthalpy by substituent (calculated, isolated molecules, 298.15 K, ±0.02 eV):

{"substituent": "oxiranyl", "molecule": "N=C(S)CC1CO1", "product": "[N]=C(S)CC1CO1 + [H]", "bond_dissociation_enthalpy_ev": 4.046}
{"substituent": "2-hydroxyethyl", "molecule": "N=C(S)CCCO", "product": "[N]=C(S)CCCO + [H]", "bond_dissociation_enthalpy_ev": 4.053}
{"substituent": "ethynyl", "molecule": "C#CCC(=N)S", "product": "C#CCC(=[N])S + [H]", "bond_dissociation_enthalpy_ev": 4.085}
{"substituent": "aminomethyl", "molecule": "N=C(S)CCN", "product": "[N]=C(S)CCN + [H]", "bond_dissociation_enthalpy_ev": 3.990}
{"substituent": "H", "molecule": "CC(=N)S", "product": "CC(=[N])S + [H]", "bond_dissociation_enthalpy_ev": 3.964}

{"substituent": "carboxy", "molecule": "O=C(O)c1ccc(C(=O)OO)o1", "product": "O=C(O)c1[c]cc(C(=O)OO)o1 + [H]", "bond_dissociation_enthalpy_ev": 5.283}
{"substituent": "carbamoyl", "molecule": "NC(=O)c1ccc(C(=O)OO)o1", "product": "NC(=O)c1[c]cc(C(=O)OO)o1 + [H]", "bond_dissociation_enthalpy_ev": 5.294}
{"substituent": "methyl", "molecule": "Cc1ccc(C(=O)OO)o1", "product": "Cc1[c]cc(C(=O)OO)o1 + [H]", "bond_dissociation_enthalpy_ev": 5.225}
{"substituent": "ethynyl", "molecule": "C#Cc1ccc(C(=O)OO)o1", "product": "C#Cc1[c]cc(C(=O)OO)o1 + [H]", "bond_dissociation_enthalpy_ev": 5.255}
{"substituent": "fluoro", "molecule": "O=C(OO)c1ccc(F)o1", "product": "O=C(OO)c1c[c]c(F)o1 + [H]", "bond_dissociation_enthalpy_ev": 5.318}

{"substituent": "chloro", "molecule": "CC(C)(C)COC(=O)c1cccc(Cl)c1", "product": "CC(C)(C)[CH]OC(=O)c1cccc(Cl)c1 + [H]", "bond_dissociation_enthalpy_ev": 4.280}
{"substituent": "carbamoyl", "molecule": "CC(C)(C)COC(=O)c1cccc(C(N)=O)c1", "product": "CC(C)(C)[CH]OC(=O)c1cccc(C(N)=O)c1 + [H]", "bond_dissociation_enthalpy_ev": 4.279}
{"substituent": "acetamido", "molecule": "CC(=O)Nc1cccc(C(=O)OCC(C)(C)C)c1", "product": "CC(=O)Nc1cccc(C(=O)O[CH]C(C)(C)C)c1 + [H]", "bond_dissociation_enthalpy_ev": 4.275}
{"substituent": "methylthio", "molecule": "CSc1cccc(C(=O)OCC(C)(C)C)c1", "product": "CSc1cccc(C(=O)O[CH]C(C)(C)C)c1 + [H]", "bond_dissociation_enthalpy_ev": 4.273}
{"substituent": "hydroxymethyl", "molecule": "CC(C)(C)COC(=O)c1cccc(CO)c1", "product": "CC(C)(C)[CH]OC(=O)c1cccc(CO)c1 + [H]", "bond_dissociation_enthalpy_ev": 4.273}